## Conformers (computed, isolated molecules, atoms numbered as in the SMILES, hydrogens last, ±0.4 kJ/mol)

### C/N=C(/S)CC1CCC1

conformer	shape	energy above the lowest (kJ/mol)
1	N2-C3-S4-H13 -2°; N2-C3-C5-C6 88°; C3-C5-C6-C7 72°	0.0
2	N2-C3-S4-H13 -1°; N2-C3-C5-C6 110°; C3-C5-C6-C7 -172°	0.9
3	N2-C3-S4-H13 0°; N2-C3-C5-C6 112°; C3-C5-C6-C7 -164°	3.0
4	N2-C3-S4-H13 -2°; N2-C3-C5-C6 86°; C3-C5-C6-C7 178°	5.0

### C/N=C(\S)CC1CCC1

conformer	shape	energy above the lowest (kJ/mol)
1	N2-C3-S4-H13 -178°; N2-C3-C5-C6 -105°; C3-C5-C6-C7 168°	0.0
2	N2-C3-S4-H13 -180°; N2-C3-C5-C6 -5°; C3-C5-C6-C7 -71°	0.3
3	N2-C3-S4-H13 -179°; N2-C3-C5-C6 104°; C3-C5-C6-C7 -175°	1.9
4	N2-C3-S4-H13 180°; N2-C3-C5-C6 105°; C3-C5-C6-C7 -70°	2.3
5	N2-C3-S4-H13 -180°; N2-C3-C5-C6 6°; C3-C5-C6-C7 173°	3.5

### O=C(OCOC(F)(F)F)[C@@]1(CCO)CCO[C@](Cl)([N+](=O)[O-])C1

conformer	shape	energy above the lowest (kJ/mol)
1	O1-C2-O3-C4 0°; C2-O3-C4-O5 -179°; O3-C4-O5-C6 -89°; C4-O5-C6-F7 55°; O1-C2-C10-C11 132°; C2 on C10 equatorial; C11 on C10 axial; Cl18 on C17 equatorial; N19 on C17 axial; hydrogen bond O13-H···O20 2.13 Å	0.0
2	O1-C2-O3-C4 -2°; C2-O3-C4-O5 172°; O3-C4-O5-C6 87°; C4-O5-C6-F7 62°; O1-C2-C10-C11 34°; C2 on C10 equatorial; C11 on C10 axial; Cl18 on C17 equatorial; N19 on C17 axial	0.9
3	O1-C2-O3-C4 -5°; C2-O3-C4-O5 -173°; O3-C4-O5-C6 -88°; C4-O5-C6-F7 60°; O1-C2-C10-C11 -101°; C2 on C10 axial; C11 on C10 equatorial; Cl18 on C17 axial; N19 on C17 equatorial	1.3
4	O1-C2-O3-C4 -9°; C2-O3-C4-O5 -176°; O3-C4-O5-C6 89°; C4-O5-C6-F7 -59°; O1-C2-C10-C11 124°	9.1
5	O1-C2-O3-C4 1°; C2-O3-C4-O5 154°; O3-C4-O5-C6 -86°; C4-O5-C6-F7 61°; O1-C2-C10-C11 -117°	14.2

### CO[C@@H]1[C@@](NC(C)=O)([C@@H](CO)N(C)C)C[C@@H](C(C)=O)[C@]1(CO)SC

conformer	shape	energy above the lowest (kJ/mol)
1	C1-O2-C3-C4 -141°; C3-C4-N5-C6 -172°; C4-N5-C6-C7 178°; C3-C4-C9-C10 -71°; C4-C9-C10-O11 -166°	0.0
2	C1-O2-C3-C4 -125°; C3-C4-N5-C6 -150°; C4-N5-C6-C7 175°; C3-C4-C9-C10 -176°; C4-C9-C10-O11 -172°; hydrogen bond N5-H···O2 2.05 Å	6.8
3	C1-O2-C3-C4 -153°; C3-C4-N5-C6 -173°; C4-N5-C6-C7 40°; C3-C4-C9-C10 66°; C4-C9-C10-O11 -171°; hydrogen bond O22-H···O19 1.93 Å	17.1
4	C1-O2-C3-C4 -153°; C3-C4-N5-C6 -178°; C4-N5-C6-C7 -166°; C3-C4-C9-C10 -62°; C4-C9-C10-O11 -71°; hydrogen bond N5-H···O2 2.01 Å; hydrogen bond O22-H···O19 1.76 Å	20.8
5	C1-O2-C3-C4 -97°; C3-C4-N5-C6 -74°; C4-N5-C6-C7 161°; C3-C4-C9-C10 169°; C4-C9-C10-O11 -168°	26.3